Computed geometry (isolated molecules, Å, at the energy minimum):

CN(C)/C=C\C=C/c1ccncc1, C11H14N2:

27
CN(C)/C=C\C=C/c1ccncc1
H 1.6845 2.3116 0.2326
H -4.3119 -0.9118 -0.9091
C 2.0230 1.6144 3.4853
H 0.8763 -0.4756 -2.6196
H 1.2805 1.2808 4.2064
H 1.8075 0.3799 -0.6761
H 2.6788 3.0692 1.4803
N 1.4719 1.5342 2.1497
C 2.2888 2.1204 1.1155
C -3.4334 -1.2342 -1.4539
N -3.6278 -2.2013 -2.3549
H -0.4591 -2.4106 -3.4719
C 0.5923 0.5153 1.8917
H 2.9205 0.9969 3.6023
C 0.2261 -0.0975 0.7372
C 0.8063 -0.0164 -0.5864
C -2.2050 -0.6402 -1.1973
C -2.5522 -2.5870 -3.0479
H 2.2854 2.6473 3.7101
H -2.7157 -3.3644 -3.7834
H -2.1347 0.1571 -0.4724
H -0.6048 -0.7800 0.8512
C -1.2846 -2.0517 -2.8719
C -1.0773 -1.0595 -1.9092
H 0.0665 0.2037 2.7864
H 3.1386 1.4877 0.8345
C 0.2595 -0.4881 -1.7291

Rotational constants (GHz): 2.492, 0.303, 0.280

COC(=O)/C=C/C=C/C(F)F, C7H8F2O2:

19
COC(=O)/C=C/C=C/C(F)F
H -1.9693 -3.1796 -2.7692
H -0.3767 -3.0184 -3.5255
C 0.9643 3.0178 2.6744
F 1.9449 3.9109 2.3701
H 0.8950 0.4310 1.9896
H -0.4660 1.0847 -0.7413
C 0.4326 2.3995 1.4341
O -0.4083 -2.7686 -1.4652
F -0.0145 3.7215 3.3055
H 1.3709 2.2939 3.3792
H -0.7389 -4.4513 -2.5216
H 0.4067 -1.5620 0.5364
C -0.0391 0.4508 0.0272
O -1.0307 -0.7935 -2.3415
C -0.9094 -3.3897 -2.6542
C -0.0047 -0.8713 -0.1864
C -0.5393 -1.4325 -1.4438
H 0.0143 3.0789 0.7019
C 0.4681 1.0780 1.2304

Rotational constants (GHz): 4.798, 0.278, 0.276